## Computed enthalpies of isomers (gas phase, 298.15 K, ±0.6 kcal/mol)

### C8H7F3N2O3S

isomer	enthalpy above the lowest of these (kcal/mol)
O=C(COC(F)(F)F)CC(=O)Nc1cscn1	0.0
O=[N+]([O-])c1csc2c1CN[C@](O)(C(F)(F)F)C2	66.1

### C4H4F4O

isomer	enthalpy above the lowest of these (kcal/mol)
O=C[C@H](F)CC(F)(F)F	0.0
O=C[C@H](CF)C(F)(F)F	3.6
F[C@H]1C[C@@H]1OC(F)(F)F	20.9
F/C=C\OCC(F)(F)F	23.8
FC[C@H]1O[C@@H]1C(F)(F)F	24.0
FC(F)[C@H]1O[C@@H]1C(F)F	29.0